Reaction energies (calculated, isolated molecules, 298.15 K, ±0.5 to 1 kcal/mol)

reaction,type,reaction enthalpy (kcal/mol),ΔG (kcal/mol)
NC(=O)C=NO + O -> N + O=C(O)C=NO,hydrolysis of the C(=O)-N bond,4.7,5.5
CC(=O)C1CCCC([N+](=O)[O-])N1 + NO -> CC(=NO)C1CCCC([N+](=O)[O-])N1 + O,oxime formation,-11.9,-10.4
CCNC(=O)OCC(F)(F)F + C -> CC + CNC(=O)OCC(F)(F)F,exchange of groups with methane,4.9,3.3
C=CC(O)C(C)(C)C + ClCl -> C=CC(O)C(C)(C)CCl + Cl,chlorination of a saturated carbon,-29.2,-28.6
CC(=O)Nc1cc(Br)cc(C(C)(C)C)n1 + ClCl -> CC(=O)Nc1nc(C(C)(C)C)cc(Br)c1Cl + Cl,chlorination of the aromatic ring,-23.7,-22.3
CN(C)CC(C)(C)C(Oc1nnon1)OC(F)(F)F + ClCl -> CN(C)C(Cl)C(C)(C)C(Oc1nnon1)OC(F)(F)F + Cl,chlorination of a saturated carbon,-31.7,-31.1
CP(C)(=O)C=CC1CC1 + O -> CP(C)(=O)C(O)CC1CC1,addition of water to the C=C bond,-5.8,5.6
CC(C)c1cccc(NCN)c1 + ClCl -> CC(C)c1cc(Cl)cc(NCN)c1 + Cl,chlorination of the aromatic ring,-30.1,-29.5